Proton affinities, computed (isolated molecules, 298.15 K, ±1.9 kJ/mol)

**NCCC(=O)C=CO**

ion formed,atom,proton affinity (kJ/mol)
[NH3+]CCC(=O)C=CO,N,946

**O=C(C=CO)CCF**

ion formed,atom,proton affinity (kJ/mol)
OC=CC(=[OH+])CCF,O,851

**O=C(C=CO)CCO**

ion formed,atom,proton affinity (kJ/mol)
OC=CC(=[OH+])CCO,O,881

**O=C(C=CO)CCl**

ion formed,atom,proton affinity (kJ/mol)
OC=CC(=[OH+])CCl,O,834

**O=C(C=CO)C[SiH3]**

ion formed,atom,proton affinity (kJ/mol)
OC=CC(=[OH+])C[SiH3],O,860

**O=C(O)CC(=O)C=CO**

ion formed,atom,proton affinity (kJ/mol)
O=C(O)CC(=[OH+])C=CO,O,866